**Computed conformers (isolated molecules, atoms numbered as in the SMILES, hydrogens last, from a machine-learned potential, ±0.1 kcal/mol)**

**OB(O)/C=C\C=N\c1ccccc1**

conformer: shape | relative energy (kcal/mol)
1: H14-O1-B2-O3 180°; O1-B2-O3-H15 0°; O1-B2-C4-C5 176°; C4-C5-C6-N7 179°; C6-N7-C8-C9 40° | 0.00
2: H14-O1-B2-O3 0°; O1-B2-O3-H15 0°; O1-B2-C4-C5 177°; C4-C5-C6-N7 179°; C6-N7-C8-C9 42° | 2.55
3: H14-O1-B2-O3 -177°; O1-B2-O3-H15 -175°; O1-B2-C4-C5 -124°; C4-C5-C6-N7 -178°; C6-N7-C8-C9 143° | 3.14

**OB(O)/N=C/C=C/C1CCC1**

1: H12-O1-B2-O3 -1°; O1-B2-O3-H13 178°; O1-B2-N4-C5 34°; N4-C5-C6-C7 -179°; C6-C7-C8-C9 -128° | 0.00
2: H12-O1-B2-O3 -178°; O1-B2-O3-H13 177°; O1-B2-N4-C5 92°; N4-C5-C6-C7 180°; C6-C7-C8-C9 -128° | 1.32
3: H12-O1-B2-O3 178°; O1-B2-O3-H13 0°; O1-B2-N4-C5 -153°; N4-C5-C6-C7 -180°; C6-C7-C8-C9 -56° | 1.76
4: H12-O1-B2-O3 -3°; O1-B2-O3-H13 2°; O1-B2-N4-C5 90°; N4-C5-C6-C7 179°; C6-C7-C8-C9 -116° | 4.61
5: H12-O1-B2-O3 -2°; O1-B2-O3-H13 2°; O1-B2-N4-C5 91°; N4-C5-C6-C7 0°; C6-C7-C8-C9 128° | 6.73

**OB(O)/N=C/C=C\C1CCC1**

1: H12-O1-B2-O3 -178°; O1-B2-O3-H13 0°; O1-B2-N4-C5 157°; N4-C5-C6-C7 -179°; C6-C7-C8-C9 -131° | 0.00
2: H12-O1-B2-O3 1°; O1-B2-O3-H13 -177°; O1-B2-N4-C5 -36°; N4-C5-C6-C7 178°; C6-C7-C8-C9 -57° | 1.27
3: H12-O1-B2-O3 2°; O1-B2-O3-H13 -2°; O1-B2-N4-C5 -91°; N4-C5-C6-C7 -180°; C6-C7-C8-C9 128° | 4.40
4: H12-O1-B2-O3 178°; O1-B2-O3-H13 -178°; O1-B2-N4-C5 -91°; N4-C5-C6-C7 -180°; C6-C7-C8-C9 -54° | 4.43

**OB(O)/N=C\C=C\C1CCC1**

1: H12-O1-B2-O3 4°; O1-B2-O3-H13 -176°; O1-B2-N4-C5 -75°; N4-C5-C6-C7 -178°; C6-C7-C8-C9 -129° | 0.00
2: H12-O1-B2-O3 -176°; O1-B2-O3-H13 4°; O1-B2-N4-C5 111°; N4-C5-C6-C7 -178°; C6-C7-C8-C9 117° | 0.19
3: H12-O1-B2-O3 178°; O1-B2-O3-H13 -178°; O1-B2-N4-C5 -91°; N4-C5-C6-C7 179°; C6-C7-C8-C9 -130° | 0.84

**OB(O)/N=C/C=C/[C@H]1CO1**

1: H11-O1-B2-O3 -178°; O1-B2-O3-H12 1°; O1-B2-N4-C5 144°; N4-C5-C6-C7 178°; C6-C7-C8-C9 148° | 0.00
2: H11-O1-B2-O3 3°; O1-B2-O3-H12 -2°; O1-B2-N4-C5 -90°; N4-C5-C6-C7 -180°; C6-C7-C8-C9 -67° | 4.85
3: H11-O1-B2-O3 2°; O1-B2-O3-H12 -2°; O1-B2-N4-C5 -91°; N4-C5-C6-C7 5°; C6-C7-C8-C9 150° | 6.35
4: H11-O1-B2-O3 1°; O1-B2-O3-H12 -3°; O1-B2-N4-C5 -94°; N4-C5-C6-C7 -2°; C6-C7-C8-C9 -69° | 6.54
5: H11-O1-B2-O3 0°; O1-B2-O3-H12 0°; O1-B2-N4-C5 1°; N4-C5-C6-C7 5°; C6-C7-C8-C9 150° | 7.64

**OB(O)/N=C\C=C\[C@H]1CO1**

1: H11-O1-B2-O3 -177°; O1-B2-O3-H12 4°; O1-B2-N4-C5 112°; N4-C5-C6-C7 -177°; C6-C7-C8-C9 151° | 0.00
2: H11-O1-B2-O3 -4°; O1-B2-O3-H12 176°; O1-B2-N4-C5 71°; N4-C5-C6-C7 178°; C6-C7-C8-C9 149° | 0.12
3: H11-O1-B2-O3 178°; O1-B2-O3-H12 -178°; O1-B2-N4-C5 -93°; N4-C5-C6-C7 -180°; C6-C7-C8-C9 150° | 1.06